Isomers, calculated (gas phase, 298.15 K)

**C5H3F2NO2S (±0.5 kcal/mol)**

| isomer | relative enthalpy (kcal/mol) |
| --- | --- |
| CC(=O)Oc1nc(F)sc1F | 5.7 |
| O=C(O)n1cc(F)c(F)c1S | 0.0 |

**C4H6ClNO (±0.3 kcal/mol)**

| isomer | relative enthalpy (kcal/mol) |
| --- | --- |
| Cl[C@@H]1N[C@H]1[C@H]1CO1 | 30.7 |
| C=CC/C(Cl)=N/O | 25.3 |
| ClCC1=NOCC1 | 15.5 |
| CC(=O)[C@@H]1N[C@H]1Cl | 0.0 |

**C8H12N2 (±0.2 kcal/mol)**

| isomer | relative enthalpy (kcal/mol) |
| --- | --- |
| C=C[C@@H]1CCC[C@H](C#N)N1 | 1.3 |
| C=C[C@@H]1CCC[C@@H](C#N)N1 | 0.0 |